Conformers (computed, isolated molecules, atoms numbered as in the SMILES, hydrogens last, machine-learned potential, ±0.1 kcal/mol):

CN(C)C1C=CC=CC=C1

conformer	shape	energy above the lowest (kcal/mol)
1	C1-N2-C4-C5 -61°	0.00
2	C1-N2-C4-C5 -180°	2.07
3	C1-N2-C4-C5 -164°	3.03

CC(=O)Nc1ccncc1C#N

conformer	shape	energy above the lowest (kcal/mol)
1	C1-C2-N4-C5 -179°; C2-N4-C5-C6 -1°	0.00
2	C1-C2-N4-C5 -1°; C2-N4-C5-C6 -22°	5.28
3	C1-C2-N4-C5 -173°; C2-N4-C5-C6 127°	6.28
4	C1-C2-N4-C5 5°; C2-N4-C5-C6 124°	7.24

CC#Cc1cccc(B(O)O)c1

conformer	shape	energy above the lowest (kcal/mol)
1	C7-C8-B9-O10 -1°; C8-B9-O10-H19 179°; C8-B9-O11-H20 -1°	0.00
2	C7-C8-B9-O10 -7°; C8-B9-O10-H19 179°; C8-B9-O11-H20 -2°	0.02
3	C7-C8-B9-O10 -6°; C8-B9-O10-H19 -1°; C8-B9-O11-H20 179°	0.23

COC(=O)CO[C@]1(P(C)C)CCCNC1

conformer	shape	energy above the lowest (kcal/mol)
1	C1-O2-C3-O4 -1°; O2-C3-C5-O6 166°; C3-C5-O6-C7 135°; C5-O6-C7-P8 62°; O6-C7-P8-C9 69°; O6 on C7 axial; P8 on C7 equatorial	0.00
2	C1-O2-C3-O4 0°; O2-C3-C5-O6 27°; C3-C5-O6-C7 -150°; C5-O6-C7-P8 69°; O6-C7-P8-C9 69°; O6 on C7 axial; P8 on C7 equatorial	0.09
3	C1-O2-C3-O4 -2°; O2-C3-C5-O6 167°; C3-C5-O6-C7 -92°; C5-O6-C7-P8 -55°; O6-C7-P8-C9 102°; O6 on C7 axial; P8 on C7 equatorial; hydrogen bond N14-H···O4 2.14 Å	0.93
4	C1-O2-C3-O4 1°; O2-C3-C5-O6 -173°; C3-C5-O6-C7 -161°; C5-O6-C7-P8 -171°; O6-C7-P8-C9 48°; O6 on C7 equatorial; P8 on C7 axial	1.77
5	C1-O2-C3-O4 2°; O2-C3-C5-O6 -168°; C3-C5-O6-C7 82°; C5-O6-C7-P8 41°; O6-C7-P8-C9 164°; O6 on C7 axial; P8 on C7 equatorial	2.08